Enthalpies of isomers, computed (gas phase, 298.15 K):

C11H19N3O2S (±0.7 kcal/mol)

isomer,ΔH relative to the lowest isomer listed (kcal/mol)
CNc1nsc([C@@H](O)[C@@H]2CCCCO[C@@H]2C)n1,0.0
C[C@@H]1CC[C@@H](/C=N/[C@H]2NCC[C@H](C(N)=O)S2)O1,2.3
CN(C)CNS(=O)(=O)c1cccc(N(C)C)c1,23.6

C19H24O (±0.3 kcal/mol)

isomer,ΔH relative to the lowest isomer listed (kcal/mol)
O=C(C1CCCCC1)C1(/C=C/c2ccccc2)CCC1,0.0
O=C(C1CCCCC1)C1(/C=C\c2ccccc2)CCC1,2.6

C7H12O3S (±0.2 kcal/mol)

isomer,ΔH relative to the lowest isomer listed (kcal/mol)
CS(=O)(=O)[C@@H]1CCC[C@H]1C=O,0.0
CS(=O)(=O)[C@@H]1CCC[C@@H]1C=O,2.9

C5H3F2N3O (±0.5 kcal/mol)

isomer,ΔH relative to the lowest isomer listed (kcal/mol)
N#Cc1[nH]c(O)nc1C(F)F,0.0
N#CN(O)c1c(F)c[nH]c1F,76.9